# Calculated geometry (isolated molecules, Å, at the energy minimum)

## [SiH3]CC[C@@H](Cl)[C@@H]1CO1, C5H11ClOSi

Rotational constants (GHz): 2.182, 0.675, 0.539

19
C5H11ClOSi
H -0.147 -0.337 -2.154
Cl 1.832 -1.513 0.659
C 0.139 0.465 -0.171
Si 0.484 2.005 -2.527
C -0.349 -0.730 1.974
H 0.869 1.852 -3.943
H -1.122 -1.897 3.674
H -0.875 2.580 -2.459
H -0.880 0.851 -0.077
O -1.770 -0.648 2.076
H -1.275 -2.719 2.036
C 0.527 0.356 -1.643
H -0.429 -1.606 0.039
C -1.106 -1.808 2.596
H 0.797 1.164 0.350
H 0.194 -0.035 2.605
H 1.420 2.944 -1.874
C 0.161 -0.860 0.570
H 1.532 -0.063 -1.733

## N#CC[C@@H]1CCC=C1C#N, C8H8N2

Rotational constants (GHz): 1.891, 1.026, 0.686

18
C8H8N2
H -1.027 -0.924 1.602
C -0.581 -1.483 0.778
C 0.398 -2.421 1.327
H 1.286 2.568 0.326
N -3.248 -0.205 -1.548
H 2.152 -0.079 0.357
C -2.195 0.147 -1.212
H 0.485 -1.107 -1.040
N 1.200 -3.141 1.744
H 0.927 0.520 1.468
C -0.890 0.505 -0.764
H -1.377 -2.050 0.295
C 1.165 0.371 0.413
C -0.348 1.728 -0.824
C 1.066 1.720 -0.320
H -0.847 2.598 -1.226
C 0.077 -0.520 -0.211
H 1.756 1.774 -1.165

## CN(C)CC(=S)[N+](=O)[O-], C4H8N2O2S

Rotational constants (GHz): 1.886, 1.040, 0.873

17
C4H8N2O2S
C 0.340 0.818 0.465
H -0.228 1.402 -2.103
H -1.655 -0.913 0.423
C 0.353 0.111 1.788
H 1.357 1.177 0.289
O 2.275 -1.095 1.458
N -0.020 -0.093 -0.598
H 0.072 -0.251 -2.671
C -1.430 -0.444 -0.534
O 0.445 -2.210 1.851
H -1.655 -1.160 -1.321
C 0.318 0.470 -1.894
H -0.325 1.688 0.555
H -2.082 0.433 -0.658
S -0.236 0.583 3.197
H 1.387 0.672 -1.938
N 1.082 -1.189 1.692

## Nc1ccc(Br)nc1, C5H5BrN2

Rotational constants (GHz): 5.828, 0.659, 0.593

13
C5H5BrN2
Br 1.438 -0.130 3.488
H -0.224 1.001 -2.659
C 0.985 0.789 -0.385
C -0.147 0.112 -0.838
C 0.776 -0.040 1.715
N 1.441 0.716 0.868
H -1.511 0.000 -2.335
C -0.829 -0.682 0.085
H 1.551 1.417 -1.063
N -0.534 0.176 -2.174
H -0.869 -1.364 2.128
H -1.712 -1.232 -0.215
C -0.366 -0.763 1.386

## CC(=O)N[C@@H]1CCCC[C@@H]1C, C9H17NO

Rotational constants (GHz): 1.744, 0.754, 0.654

28
C9H17NO
C 0.143 -0.878 0.310
C -0.898 -0.051 1.080
C -1.370 -0.868 -1.724
H -1.571 -0.780 1.548
H 0.385 1.557 1.743
C -0.531 -1.718 -0.774
H -2.479 1.357 0.690
H -1.082 1.548 -0.346
H 3.025 1.264 -1.452
H 0.978 0.490 -1.097
H -0.724 -0.194 -2.297
N 1.182 -0.042 -0.271
O 2.762 -0.508 1.287
H 0.665 -1.526 1.012
H 3.387 1.968 0.132
C -1.731 0.799 0.123
H -1.028 1.295 2.764
C 3.345 1.040 -0.436
C -0.262 0.792 2.174
H -2.969 0.585 -1.638
H -1.861 -1.509 -2.458
H 0.348 0.182 2.839
H 4.342 0.611 -0.452
H -1.184 -2.442 -0.280
C 2.419 0.084 0.279
H -3.115 -0.727 -0.482
H 0.226 -2.283 -1.319
C -2.400 -0.047 -0.955